Distorted molecules, computed positions (Å) and forces (meV/Å, ±9). Atoms in the order of the SMILES, hydrogens last

# COC(=O)/C=C/C(C)=O

Energy above the relaxed shape: 236 meV

atom,x (Å),y (Å),z (Å),Fx (meV/Å),Fy (meV/Å),Fz (meV/Å)
C1,-0.716,2.712,2.139,-626,1565,-1988
O2,-0.238,1.484,1.638,108,-674,473
C3,-0.541,1.241,0.361,895,-250,237
O4,-1.132,2.014,-0.329,-645,389,-664
C5,0.038,-0.053,-0.080,703,-902,2456
C6,-0.151,-0.493,-1.299,-275,-745,-2014
C7,0.349,-1.820,-1.829,-577,1113,-235
C8,1.087,-2.720,-0.907,206,700,1298
O9,0.126,-2.108,-2.992,105,26,422
H10,-1.816,2.804,2.028,638,-250,279
H11,-0.286,3.546,1.527,-322,-635,523
H12,-0.381,2.811,3.130,226,-113,1201
H13,0.574,-0.705,0.681,-719,1203,-953
H14,-0.716,0.110,-2.013,187,-166,136
H15,2.020,-2.239,-0.530,-727,-336,-219
H16,0.456,-3.009,-0.047,318,291,-291
H17,1.317,-3.588,-1.447,506,-1217,-660

# O=[N+]([O-])[C@@H]1C[C@H]1c1ccc(F)cc1

Energy above the relaxed shape: 1471 meV

atom,x (Å),y (Å),z (Å),Fx (meV/Å),Fy (meV/Å),Fz (meV/Å)
O1,-2.152,1.070,3.142,1074,-109,-687
N2,-1.113,0.377,3.131,-2031,2351,-2514
O3,-0.853,-0.389,3.972,1261,-2659,3001
C4,-0.184,0.425,1.994,-87,2215,311
C5,-0.026,1.829,1.280,535,-3584,54
C6,-0.709,0.695,0.632,580,-898,765
C7,-0.094,-0.074,-0.433,1485,2330,-3987
C8,0.298,0.660,-1.618,1153,803,-780
C9,0.891,-0.026,-2.791,-2044,719,5478
C10,1.038,-1.368,-2.631,-1986,-1204,748
F11,1.474,-1.994,-3.699,900,-1289,-1049
C12,0.484,-2.164,-1.553,2101,4287,-1974
C13,0.070,-1.435,-0.474,-1446,-1535,1011
H14,0.713,-0.100,2.223,203,-510,-141
H15,0.975,2.037,1.050,1046,310,-494
H16,-0.592,2.536,1.710,-1886,2500,1241
H17,-1.757,0.675,0.606,-1367,463,27
H18,0.290,1.853,-1.648,-300,-2862,189
H19,1.185,0.472,-3.635,701,1104,-1862
H20,0.633,-3.174,-1.586,29,-2381,103
H21,-0.345,-2.015,0.331,82,-52,561

# CC(C)(C)c1cc[nH]c(=O)c1

Energy above the relaxed shape: 707 meV

atom,x (Å),y (Å),z (Å),Fx (meV/Å),Fy (meV/Å),Fz (meV/Å)
C1,2.098,-0.749,0.266,-37,40,15
C2,1.056,0.152,-0.392,-21,32,-58
C3,1.449,1.612,-0.147,32,11,32
C4,1.050,-0.130,-1.899,5,14,9
C5,-0.341,-0.086,0.163,-479,65,51
C6,-1.427,0.694,-0.362,-2941,519,150
C7,-2.779,0.564,0.074,9723,-5585,3327
N8,-2.913,-0.428,1.088,-1191,1565,-1271
C9,-1.934,-1.230,1.664,19,262,-274
O10,-2.229,-2.036,2.535,-10,37,-34
C11,-0.603,-1.005,1.133,-39,-33,52
H12,2.161,-0.571,1.339,5,1,-1
H13,1.877,-1.802,0.103,-4,-34,-9
H14,3.075,-0.538,-0.168,7,1,-1
H15,2.448,1.796,-0.544,-5,-1,-1
H16,0.762,2.304,-0.631,-10,3,-10
H17,1.459,1.835,0.920,0,-4,-14
H18,0.768,-1.164,-2.097,0,-12,-2
H19,2.046,0.039,-2.308,5,-3,-8
H20,0.354,0.519,-2.429,0,0,2
H21,-1.269,1.434,-1.130,238,31,-89
H22,-3.536,1.049,-0.234,-5326,3301,-2062
H23,-3.844,-0.571,1.445,23,-215,205
H24,0.167,-1.621,1.570,4,2,-6